Calculated vibrations (gas phase, harmonic)

CC(=O)Nc1cc(Cl)ccc1[N+](=O)[O-], C8H7ClN2O3:

Frequencies (harmonic, cm-1): 19, 25, 69, 78, 92, 131, 210, 224, 290, 296, 326, 348, 386, 450, 515, 557, 581, 583, 619, 676, 698, 735, 742, 770, 841, 866, 926, 928, 975, 985, 1024, 1061, 1094, 1130, 1173, 1250, 1257, 1277, 1331, 1368, 1405, 1451, 1468, 1485, 1495, 1538, 1596, 1628, 1656, 1774, 3055, 3129, 3176, 3226, 3242, 3261, 3556
Zero-point energy: 93.0 kcal/mol
Entropy at 298.15 K (vibrations below 60 cm^-1 counted as 60): 479.1 J/(mol K)
Rotational constants (GHz): 0.688, 0.503, 0.291

CC(=O)Nc1cc(F)c(NN)s1, C6H8FN3OS:

Frequencies (harmonic, cm-1): 33, 40, 62, 70, 119, 144, 224, 243, 259, 281, 326, 338, 413, 456, 485, 509, 551, 559, 620, 651, 700, 711, 738, 777, 787, 934, 979, 1014, 1050, 1058, 1168, 1180, 1225, 1264, 1316, 1319, 1406, 1420, 1478, 1487, 1497, 1521, 1593, 1643, 1682, 1750, 3058, 3137, 3159, 3225, 3454, 3562, 3572, 3647
Zero-point energy: 92.8 kcal/mol
Entropy at 298.15 K (vibrations below 60 cm^-1 counted as 60): 471.4 J/(mol K)
Rotational constants (GHz): 1.746, 0.468, 0.379